A distorted molecule, computed positions (Å) and forces (meV/Å, ±9). Atoms in the order of the SMILES, hydrogens last

## O=Cc1cc[nH]c(=O)c1

Energy above the relaxed shape: 1675 meV

{"atoms": ["O", "C", "C", "C", "C", "N", "C", "O", "C", "H", "H", "H", "H", "H"],
 "positions": [[3.163, -0.462, -0.009], [2.154, -0.54, 0.537], [0.798, -0.244, 0.195], [0.541, 0.271, -1.086], [-0.716, 0.571, -1.486], [-1.737, 0.421, -0.56], [-1.609, -0.136, 0.718], [-2.511, -0.143, 1.547], [-0.139, -0.4, 1.116], [2.33, -0.884, 1.784], [1.498, 0.395, -1.722], [-0.888, 0.83, -2.392], [-2.718, 0.461, -0.908], [-0.07, -0.738, 2.169]],
 "forces": [[3653.0, 654.0, -3916.0], [-812.0, -1637.0, 7685.0], [218.0, 361.0, -594.0], [1802.0, 406.0, -2122.0], [1946.0, -2277.0, 6479.0], [-1635.0, -732.0, -924.0], [1999.0, 1445.0, 1480.0], [178.0, -561.0, -1104.0], [-3984.0, -471.0, 973.0], [-1246.0, 608.0, -2619.0], [-2074.0, -133.0, 727.0], [-1703.0, 1945.0, -5655.0], [1185.0, 224.0, 574.0], [475.0, 168.0, -985.0]]}

Bond to hydrogen, length, relaxed length, force on H away from its neighbour:
C2–H10 1.305 1.104 -2830
C4–H11 1.156 1.077 -2132
C5–H12 0.958 1.079 6181
N6–H13 1.042 1.007 -1299
C9–H14 1.108 1.081 -958